Proton affinities (calculated, gas phase, 298.15 K, ±2 kJ/mol)

CN(C)COc1cccc(C(N)=O)c1:

| ion formed | atom | proton affinity (kJ/mol) |
| --- | --- | --- |
| C[NH+](C)COc1cccc(C(N)=O)c1 | N | 952.0 |
| CN(C)COc1cccc(C(N)=[OH+])c1 | O | 906.2 |

CN(C)COc1cccc(C=O)c1:

| ion formed | atom | proton affinity (kJ/mol) |
| --- | --- | --- |
| C[NH+](C)COc1cccc(C=O)c1 | N | 936.1 |
| CN(C)COc1cccc(C=[OH+])c1 | O | 851.5 |

CN(C)COc1cccc(CN)c1:

| ion formed | atom | proton affinity (kJ/mol) |
| --- | --- | --- |
| C[NH+](C)COc1cccc(CN)c1 | N | 959.6 |
| CN(C)COc1cccc(C[NH3+])c1 | N | 934.6 |

CN(C)COc1cccc(CO)c1:

| ion formed | atom | proton affinity (kJ/mol) |
| --- | --- | --- |
| C[NH+](C)COc1cccc(CO)c1 | N | 957.2 |
| CN(C)COc1cccc(C[OH2+])c1 | O | 812.5 |